**Computed conformers (gas phase, atoms numbered as in the SMILES, hydrogens last, machine-learned potential, ±0.1 kcal/mol)**

CC(=O)C/C=C\[C@@H](C=O)c1ccc(Cl)cc1

conformer: shape, ΔE (kcal/mol)
1: C1-C2-C4-C5 -159°; C2-C4-C5-C6 105°; C5-C6-C7-C8 -179°; C6-C7-C8-O9 1°; C6-C7-C10-C11 146°, 0.00
2: C1-C2-C4-C5 73°; C2-C4-C5-C6 77°; C5-C6-C7-C8 120°; C6-C7-C8-O9 5°; C6-C7-C10-C11 109°, 0.04
3: C1-C2-C4-C5 71°; C2-C4-C5-C6 76°; C5-C6-C7-C8 123°; C6-C7-C8-O9 6°; C6-C7-C10-C11 113°, 0.04
4: C1-C2-C4-C5 63°; C2-C4-C5-C6 74°; C5-C6-C7-C8 126°; C6-C7-C8-O9 8°; C6-C7-C10-C11 114°, 0.10
5: C1-C2-C4-C5 179°; C2-C4-C5-C6 -58°; C5-C6-C7-C8 -168°; C6-C7-C8-O9 4°; C6-C7-C10-C11 -53°, 0.25

CC(=O)C/C=C/[C@@H](C=O)c1ccc(N)cc1

1: C1-C2-C4-C5 -82°; C2-C4-C5-C6 111°; C5-C6-C7-C8 120°; C6-C7-C8-O9 5°; C6-C7-C10-C11 108°, 0.00
2: C1-C2-C4-C5 84°; C2-C4-C5-C6 -111°; C5-C6-C7-C8 126°; C6-C7-C8-O9 10°; C6-C7-C10-C11 106°, 0.17
3: C1-C2-C4-C5 165°; C2-C4-C5-C6 -126°; C5-C6-C7-C8 125°; C6-C7-C8-O9 8°; C6-C7-C10-C11 103°, 0.41
4: C1-C2-C4-C5 177°; C2-C4-C5-C6 118°; C5-C6-C7-C8 11°; C6-C7-C8-O9 -116°; C6-C7-C10-C11 141°, 0.51
5: C1-C2-C4-C5 -162°; C2-C4-C5-C6 130°; C5-C6-C7-C8 124°; C6-C7-C8-O9 11°; C6-C7-C10-C11 110°, 0.53